Heats of reaction, computed (isolated molecules, 298.15 K, machine-learned potential, ±0.6 kcal/mol)

| reaction | heat of reaction (kcal/mol) | ΔG (kcal/mol) |
| --- | --- | --- |
| N#CC=CC(F)(F)F + O = N#CC(O)CC(F)(F)F | -9.0 | 2.5 |
| NC(=O)C(O)CC(F)(F)F = N#CC(O)CC(F)(F)F + O | 25.7 | 14.3 |
| CCC(O)C#N + FC(F)F = N#CC(O)CC(F)(F)F + C | -5.2 | -3.3 |
| CCC(F)(F)F + N#CCO = N#CC(O)CC(F)(F)F + C | -1.8 | 0.6 |
| N#CC=CC1CCC1 + O = N#CC(O)CC1CCC1 | -4.8 | 6.3 |
| CC(O)C#N + CC1CCC1 = N#CC(O)CC1CCC1 + C | -3.2 | -1.2 |
| CCCCCC(O)C#N = N#CC(O)CC1CCC1 + [H][H] | 33.7 | 26.7 |
| CCC(C)CC(O)C#N = N#CC(O)CC1CCC1 + [H][H] | 34.4 | 27.1 |
| COC(=O)CCC(O)C#N + O = N#CC(O)CCC(=O)O + CO | 4.4 | 3.3 |
| CCC(O)C#N + O=C=O = N#CC(O)CCC(=O)O | 5.1 | 16.6 |
| CNC(=O)CCC(O)C#N + O = N#CC(O)CCC(=O)O + CN | 8.6 | 8.0 |
| CCCC(=O)O + N#CCO = N#CC(O)CCC(=O)O + C | -8.6 | -5.4 |
| NC(=O)C(O)CCO = N#CC(O)CCO + O | 22.4 | 11.0 |
| CC(O)C#N + CCO = N#CC(O)CCO + C | -5.2 | -2.5 |
| N#CC(O)CC=O + [H][H] = N#CC(O)CCO | -19.5 | -10.8 |
| N#CC(O)C(Cl)CO + Cl = N#CC(O)CCO + ClCl | 27.3 | 27.2 |
| C=C(O)C#N + Cl = N#CC(O)CCl | -9.4 | 1.4 |
| C#N + CC(O)CCl = N#CC(O)CCl + C | -1.8 | -1.5 |
| N#CC=CCl + O = N#CC(O)CCl | -7.5 | 3.7 |
| N#CC(O)(Cl)CCl + Cl = N#CC(O)CCl + ClCl | 26.9 | 26.1 |
| N#CC(=O)CS + [H][H] = N#CC(O)CS | -22.7 | -13.1 |
| N#CC=CS + O = N#CC(O)CS | -5.0 | 6.3 |
| N#CC(O)(Cl)CS + Cl = N#CC(O)CS + ClCl | 26.6 | 26.2 |
| N#CC(O)C(S)Cl + Cl = N#CC(O)CS + ClCl | 26.1 | 25.5 |